**Conformers, calculated (isolated molecules, atoms numbered as in the SMILES, hydrogens last, ±0.4 kJ/mol)**

**CCc1ccc(-c2ccccc2)cn1**

conformer	shape	ΔE (kJ/mol)
1	C1-C2-C3-C4 113°; C5-C6-C7-C8 -39°	0.00
2	C1-C2-C3-C4 -96°; C5-C6-C7-C8 -141°	0.21

**CCc1ccc(C(=O)O)cn1**

conformer	shape	ΔE (kJ/mol)
1	C1-C2-C3-C4 -106°; C5-C6-C7-O8 2°; C6-C7-O9-H19 -180°	0.00
2	C1-C2-C3-C4 -105°; C5-C6-C7-O8 15°; C6-C7-O9-H19 6°	25.32
3	C1-C2-C3-C4 -99°; C5-C6-C7-O8 -12°; C6-C7-O9-H19 -5°	25.44

**CCc1ccc(C(C)(C)C)nc1**

conformer	shape	ΔE (kJ/mol)
1	C1-C2-C3-C4 -88°; C5-C6-C7-C8 -120°	0.00
2	C1-C2-C3-C4 22°; C5-C6-C7-C8 -123°	3.25
3	C1-C2-C3-C4 -77°; C5-C6-C7-C8 176°	3.52

**CCc1ccc(C(C)=O)nc1**

conformer	shape	ΔE (kJ/mol)
1	C1-C2-C3-C4 -80°; C5-C6-C7-C8 -178°	0.00
2	C1-C2-C3-C4 -88°; C5-C6-C7-C8 180°	0.08
3	C1-C2-C3-C4 -89°; C5-C6-C7-C8 -3°	24.17
4	C1-C2-C3-C4 90°; C5-C6-C7-C8 11°	24.36

**CCc1ccc(CN)nc1**

conformer	shape	ΔE (kJ/mol)
1	C1-C2-C3-C4 -72°; C5-C6-C7-N8 -124°; C6-C7-N8-H20 -53°	0.00
2	C1-C2-C3-C4 -78°; C5-C6-C7-N8 21°; C6-C7-N8-H20 -171°	1.71
3	C1-C2-C3-C4 -91°; C5-C6-C7-N8 -22°; C6-C7-N8-H20 -73°	1.93
4	C1-C2-C3-C4 -74°; C5-C6-C7-N8 -75°; C6-C7-N8-H20 63°	12.05

**CCc1ccc(N(C)C)nc1**

conformer	shape	ΔE (kJ/mol)
1	C1-C2-C3-C4 81°; C5-C6-N7-C8 16°	0.00
2	C1-C2-C3-C4 -76°; C5-C6-N7-C8 164°	0.04
3	C1-C2-C3-C4 -166°; C5-C6-N7-C8 164°	4.05